Calculated bond lengths and angles of Cc1cc(CCl)no1 (isolated molecules, atoms numbered as in the SMILES, hydrogens last)

{"bond": "C1-C2", "length_angstrom": 1.482}
{"bond": "C2:C3", "length_angstrom": 1.355}
{"bond": "C3:C4", "length_angstrom": 1.421}
{"bond": "C4-C5", "length_angstrom": 1.485}
{"bond": "C5-Cl6", "length_angstrom": 1.788}
{"bond": "C4:N7", "length_angstrom": 1.308}
{"bond": "N7:O8", "length_angstrom": 1.391}
{"bond": "O8:C2", "length_angstrom": 1.347}

{"angle": "C1-C2-C3", "value_degrees": 133.8}
{"angle": "C1-C2-O8", "value_degrees": 116.5}
{"angle": "C3-C2-O8", "value_degrees": 109.7}
{"angle": "C2-C3-C4", "value_degrees": 103.7}
{"angle": "C3-C4-C5", "value_degrees": 129.2}
{"angle": "C3-C4-N7", "value_degrees": 111.9}
{"angle": "C5-C4-N7", "value_degrees": 118.9}
{"angle": "C4-C5-Cl6", "value_degrees": 110.9}
{"angle": "C4-N7-O8", "value_degrees": 105.5}
{"angle": "N7-O8-C2", "value_degrees": 109.1}